Heats of reaction (calculated, gas phase, 298.15 K, from a machine-learned potential, ±3 kJ/mol)

reaction: reaction enthalpy (kJ/mol) | Gibbs energy of reaction (kJ/mol)
N#CC1CC(=O)N(F)C1 + C → C#N + CC1CC(=O)N(F)C1: 20 | 19
N#CC1CC(=O)N(F)C1 + O → NC(=O)C1CC(=O)N(F)C1: -84 | -38
N#CC1CC(=O)N(F)C1 + ClCl → N#CC1CN(F)C(=O)C1Cl + Cl: -99 | -97
N#CC1CC(=O)N(F)C1 + ClCl → N#CC1(Cl)CC(=O)N(F)C1 + Cl: -96 | -93
N#CC1CC(=O)N(N)C1 + O → NC(=O)C1CC(=O)N(N)C1: -79 | -33
N#CC1CC(=O)N(N)C1 + C → C#N + CC1CC(=O)N(N)C1: 27 | 26
N#CC1CC(=O)N(N)C1 + ClCl → N#CC1(Cl)CC(=O)N(N)C1 + Cl: -102 | -99
N#CC1CC(=O)N(N)C1 + ClCl → N#CC1CC(=O)N(N)C1Cl + Cl: -130 | -128